# Proton affinities (computed, gas phase, 298.15 K, ±2 kJ/mol)

## Nc1ccc(C2CC(=O)N2)cc1

ion formed: atom, proton affinity (kJ/mol)
Nc1ccc(C2CC(=[OH+])N2)cc1: O, 890.4
[NH3+]c1ccc(C2CC(=O)N2)cc1: N, 869.3

## Nc1ccc(C2CNC2=O)cc1

Nc1ccc(C2CNC2=[OH+])cc1: O, 895.8
[NH3+]c1ccc(C2CNC2=O)cc1: N, 884.2

## Nc1ccc(C2NC(=O)C2C=O)cc1

Nc1ccc(C2NC(=[OH+])C2C=O)cc1: O, 878.9
[NH3+]c1ccc(C2NC(=O)C2C=O)cc1: N, 867.4
Nc1ccc(C2NC(=O)C2C=[OH+])cc1: O, 833.7

## O=C(O)C1C(=O)NC1CO

O=C(O)C1C(=[OH+])NC1CO: O, 867.1
O=C1NC(CO)C1C(O)=[OH+]: O, 844.6